Conformers, calculated (isolated molecules, atoms numbered as in the SMILES, hydrogens last, ±0.004 eV)

CS(=O)(=O)[C@@]1(/N=C/[C@H]2CCCS2)[C@H](Cl)[C@H]1/N=C\c1ccccc1

{"conformer": "1", "shape": "C1-S2-C5-N6 79°; S2-C5-N6-C7 76°; N6-C7-C8-C9 121°; C13-C15-N16-C17 -115°; N16-C17-C18-C19 35°", "energy_above_the_lowest_ev": 0.000}
{"conformer": "2", "shape": "C1-S2-C5-N6 73°; S2-C5-N6-C7 78°; N6-C7-C8-C9 121°; C13-C15-N16-C17 -46°; N16-C17-C18-C19 -39°", "energy_above_the_lowest_ev": 0.003}
{"conformer": "3", "shape": "C1-S2-C5-N6 73°; S2-C5-N6-C7 79°; N6-C7-C8-C9 125°; C13-C15-N16-C17 -47°; N16-C17-C18-C19 -38°", "energy_above_the_lowest_ev": 0.008}
{"conformer": "4", "shape": "C1-S2-C5-N6 73°; S2-C5-N6-C7 79°; N6-C7-C8-C9 122°; C13-C15-N16-C17 -177°; N16-C17-C18-C19 155°", "energy_above_the_lowest_ev": 0.019}

CC(=O)N[C@@H]1C[C@@H]2CCCC[C@H]2O1

{"conformer": "1", "shape": "C1-C2-N4-C5 15°; C2-N4-C5-C6 -173°; C6 on C7 equatorial; O13 on C12 equatorial", "energy_above_the_lowest_ev": 0.000}
{"conformer": "2", "shape": "C1-C2-N4-C5 170°; C2-N4-C5-C6 60°; C6 on C7 equatorial; O13 on C12 equatorial", "energy_above_the_lowest_ev": 0.002}
{"conformer": "3", "shape": "C1-C2-N4-C5 -171°; C2-N4-C5-C6 -71°; C6 on C7 equatorial; O13 on C12 equatorial", "energy_above_the_lowest_ev": 0.003}
{"conformer": "4", "shape": "C1-C2-N4-C5 11°; C2-N4-C5-C6 -76°; C6 on C7 equatorial; O13 on C12 equatorial", "energy_above_the_lowest_ev": 0.159}
{"conformer": "5", "shape": "C1-C2-N4-C5 -3°; C2-N4-C5-C6 73°; C6 on C7 equatorial; O13 on C12 equatorial", "energy_above_the_lowest_ev": 0.178}

CC(=O)N[C@@H]1C[C@H]2CCCC[C@@H]2O1

{"conformer": "1", "shape": "C1-C2-N4-C5 -172°; C2-N4-C5-C6 -80°; C6 on C7 equatorial; O13 on C12 equatorial", "energy_above_the_lowest_ev": 0.000}
{"conformer": "2", "shape": "C1-C2-N4-C5 -167°; C2-N4-C5-C6 -135°; C6 on C7 equatorial; O13 on C12 equatorial", "energy_above_the_lowest_ev": 0.037}
{"conformer": "3", "shape": "C1-C2-N4-C5 -168°; C2-N4-C5-C6 -139°; C6 on C7 equatorial; O13 on C12 equatorial", "energy_above_the_lowest_ev": 0.040}
{"conformer": "4", "shape": "C1-C2-N4-C5 169°; C2-N4-C5-C6 50°; C6 on C7 equatorial; O13 on C12 equatorial", "energy_above_the_lowest_ev": 0.047}
{"conformer": "5", "shape": "C1-C2-N4-C5 19°; C2-N4-C5-C6 -175°; C6 on C7 equatorial; O13 on C12 equatorial", "energy_above_the_lowest_ev": 0.050}